## Computed conformers of CNc1cc(NCC2CCNCC2)c(OC)c2c(P(C)C)[nH]nc12 (isolated molecules, atoms numbered as in the SMILES, hydrogens last, machine-learned potential, ±0.004 eV)

conformer	shape	energy above the lowest (eV)
1	C1-N2-C3-C4 17°; C4-C5-N6-C7 -40°; C5-N6-C7-C8 -56°; N6-C7-C8-C9 -180°; C5-C14-O15-C16 92°; C7 on C8 axial	0.000
2	C1-N2-C3-C4 17°; C4-C5-N6-C7 19°; C5-N6-C7-C8 -92°; N6-C7-C8-C9 167°; C5-C14-O15-C16 -89°; C7 on C8 axial	0.047
3	C1-N2-C3-C4 -16°; C4-C5-N6-C7 -38°; C5-N6-C7-C8 -60°; N6-C7-C8-C9 165°; C5-C14-O15-C16 -101°; C7 on C8 axial	0.048
4	C1-N2-C3-C4 17°; C4-C5-N6-C7 139°; C5-N6-C7-C8 -70°; N6-C7-C8-C9 -57°; C5-C14-O15-C16 -68°; C7 on C8 axial	0.188
5	C1-N2-C3-C4 17°; C4-C5-N6-C7 31°; C5-N6-C7-C8 -118°; N6-C7-C8-C9 -173°; C5-C14-O15-C16 -79°	0.264